Conformers (calculated, isolated molecules, atoms numbered as in the SMILES, hydrogens last, machine-learned potential, ±0.1 kcal/mol):

CC(=O)[C@H]1N[C@H]2CCCCC[C@@H]2CO1:

conformer	shape	relative energy (kcal/mol)
1	C1-C2-C4-N5 169°; C2 on C4 equatorial; C7 on C6 equatorial; C11 on C12 equatorial	0.00
2	C1-C2-C4-N5 -112°; C2 on C4 equatorial; C7 on C6 equatorial; C11 on C12 equatorial	0.70
3	C1-C2-C4-N5 -138°; C2 on C4 equatorial; C7 on C6 equatorial; C11 on C12 equatorial	0.93
4	C1-C2-C4-N5 -136°; C2 on C4 equatorial; C7 on C6 equatorial; C11 on C12 equatorial	1.27

CC(=O)[C@H]1N[C@@H]2CCCCC[C@@H]2CO1:

conformer	shape	relative energy (kcal/mol)
1	C1-C2-C4-N5 -67°	0.00
2	C1-C2-C4-N5 168°; C2 on C4 equatorial; C7 on C6 axial; C11 on C12 equatorial	0.02
3	C1-C2-C4-N5 -177°	0.59
4	C1-C2-C4-N5 -160°	0.60
5	C1-C2-C4-N5 -165°	1.11

CC(=O)[C@H]1N[C@H]2SCC[C@H]2C[C@@H]1C(C)(C)C:

conformer	shape	relative energy (kcal/mol)
1	C1-C2-C4-N5 -52°; C11-C12-C13-C14 162°; C2 on C4 equatorial; S7 on C6 equatorial; C9 on C10 axial; C13 on C12 equatorial	0.00
2	C1-C2-C4-N5 105°; C11-C12-C13-C14 -69°; C2 on C4 equatorial; S7 on C6 equatorial; C9 on C10 axial; C13 on C12 equatorial	0.02
3	C1-C2-C4-N5 -52°; C11-C12-C13-C14 -76°; C2 on C4 equatorial; S7 on C6 equatorial; C9 on C10 axial; C13 on C12 equatorial	1.01
4	C1-C2-C4-N5 45°; C11-C12-C13-C14 38°; C2 on C4 axial; S7 on C6 axial; C9 on C10 equatorial; C13 on C12 axial	1.50
5	C1-C2-C4-N5 77°; C11-C12-C13-C14 -179°	2.46

CC(=O)[C@H]1N[C@H]2SCC[C@@H]2C[C@@H]1C(C)(C)C:

conformer	shape	relative energy (kcal/mol)
1	C1-C2-C4-N5 97°; C11-C12-C13-C14 54°; C2 on C4 equatorial; S7 on C6 equatorial; C9 on C10 equatorial; C13 on C12 equatorial	0.00
2	C1-C2-C4-N5 -54°; C11-C12-C13-C14 -79°; C2 on C4 equatorial; S7 on C6 equatorial; C9 on C10 equatorial; C13 on C12 equatorial	1.55
3	C1-C2-C4-N5 88°; C11-C12-C13-C14 178°; C2 on C4 equatorial; S7 on C6 equatorial; C9 on C10 equatorial; C13 on C12 equatorial	4.30

CC(=O)[C@H]1N[C@@H]2SCC[C@H]2C[C@H]1C(C)(C)C:

conformer	shape	relative energy (kcal/mol)
1	C1-C2-C4-N5 81°; C11-C12-C13-C14 43°; C2 on C4 axial; S7 on C6 equatorial; C9 on C10 equatorial; C13 on C12 equatorial	0.00
2	C1-C2-C4-N5 95°; C11-C12-C13-C14 56°; C2 on C4 axial; S7 on C6 equatorial; C9 on C10 equatorial; C13 on C12 equatorial	1.76
3	C1-C2-C4-N5 -53°; C11-C12-C13-C14 -178°; C2 on C4 axial; S7 on C6 equatorial; C9 on C10 equatorial; C13 on C12 equatorial	3.04
4	C1-C2-C4-N5 -58°; C11-C12-C13-C14 -61°; C2 on C4 axial; S7 on C6 equatorial; C9 on C10 equatorial; C13 on C12 equatorial	3.92

CC(=O)[C@H]1NC[C@H]([C@H](F)c2nnoc2S(N)(=O)=O)N1:

conformer	shape	relative energy (kcal/mol)
1	C1-C2-C4-N5 -167°; C6-C7-C8-F9 99°; C7-C8-C10-N11 95°; O13-C14-S15-N16 -74°; C14-S15-N16-H29 -49°; hydrogen bond N16-H···N5 1.94 Å; hydrogen bond N19-H···O18 2.08 Å	0.00
2	C1-C2-C4-N5 81°; C6-C7-C8-F9 -63°; C7-C8-C10-N11 -102°; O13-C14-S15-N16 -168°; C14-S15-N16-H29 -58°; hydrogen bond N16-H···N19 1.93 Å; hydrogen bond N19-H···O3 2.18 Å	0.80
3	C1-C2-C4-N5 68°; C6-C7-C8-F9 -52°; C7-C8-C10-N11 111°; O13-C14-S15-N16 -80°; C14-S15-N16-H29 77°; hydrogen bond N16-H···O3 1.95 Å	1.26